Bond dissociation enthalpies of CS[SiH2]OCB(O)O (calculated, isolated molecules, 298.15 K, ±1.9 kJ/mol)

bond: radicals formed; bond dissociation enthalpy (kJ/mol)
C-S: [CH3] + OB(O)CO[SiH2][S]; 308.7
S-Si: C[S] + OB(O)CO[SiH2]; 375.5
O-Si: CS[SiH2] + [O]CB(O)O; 470.0
C-O: CS[SiH2][O] + [CH2]B(O)O; 377.7
C-B: [CH2]O[SiH2]SC + O[B]O; 423.5
B-O: CS[SiH2]OC[B]O + [OH]; 639.3
C-H: [CH2]S[SiH2]OCB(O)O + [H]; 400.0
Si-H: CS[SiH]OCB(O)O + [H]; 387.2
C-H: CS[SiH2]O[CH]B(O)O + [H]; 374.6
O-H: CS[SiH2]OCB([O])O + [H]; 497.6